Calculated positions (Å), displacements from the relaxed shape (Å), forces (eV/Å, ±0.009) and work on the way back, half of force times distance (eV), distorted molecules. Atoms in the order of the SMILES, hydrogens last

# C=C[C@@H](SC#N)C(C)=O

atom x y z dx dy dz Fx Fy Fz work
C1 -0.73 1.65 -1.00 -0.11 -0.05 0.06 3.73 -0.43 -1.98 0.25
C2 0.11 0.57 -0.91 -0.09 -0.09 0.00 -3.69 2.45 2.95 -0.06
C3 -0.14 -0.52 0.10 0.01 0.01 0.17 1.29 -1.06 -5.12 0.43
S4 -0.33 -1.99 -1.09 0.02 0.05 0.02 -0.07 -1.04 0.36 0.02
C5 -1.70 -1.59 -1.99 0.02 -0.10 -0.05 0.69 0.81 0.66 0.05
N6 -2.55 -1.07 -2.59 0.11 0.06 -0.08 -0.51 -0.17 -0.28 0.02
C7 1.01 -0.90 0.94 0.05 -0.04 0.03 -4.08 5.91 3.62 0.17
C8 1.10 0.08 2.17 -0.02 0.00 0.10 0.66 -0.90 -5.76 0.29
O9 1.68 -1.80 0.77 0.01 0.03 0.03 4.27 -5.31 -1.29 0.08
H10 -0.30 2.46 -1.65 0.04 -0.08 0.04 -0.97 -0.78 0.55 -0.02
H11 -1.68 1.78 -0.61 -0.09 0.05 -0.03 -1.42 -0.04 0.94 -0.05
H12 0.99 0.65 -1.41 -0.16 0.03 0.01 2.47 -0.33 -1.21 0.21
H13 -1.03 -0.36 0.57 0.05 0.00 0.10 -2.34 0.38 1.68 -0.03
H14 0.37 -0.04 2.81 0.08 0.03 0.05 -3.95 -0.96 3.29 0.09
H15 0.99 1.02 1.72 -0.09 -0.09 -0.02 0.05 1.82 -0.35 0.08
H16 1.99 -0.06 2.57 -0.06 0.06 -0.01 3.88 -0.33 1.95 0.14

Sum of the work: 1.68 eV. Energy above the relaxed shape: 1.68 eV

# C=C[C@@H](N/C=C/S)P(C)C

atom x y z dx dy dz Fx Fy Fz work
C1 -1.30 0.37 -1.66 0.00 0.00 0.00 -0.02 0.02 -0.04 0.00
C2 -0.55 -0.35 -0.83 0.00 0.00 0.00 0.03 0.00 0.02 0.00
C3 0.16 0.20 0.37 0.00 0.00 0.00 -0.04 -0.02 0.01 0.00
N4 0.14 -0.74 1.48 0.00 0.00 0.00 -0.01 -0.02 0.01 0.00
C5 -1.03 -0.94 2.20 0.00 0.00 0.00 -0.01 0.02 -0.04 0.00
C6 -2.26 -0.53 1.86 0.00 0.00 0.00 0.04 -0.01 0.01 0.00
S7 -3.61 -0.82 2.96 0.00 0.00 0.00 -0.02 0.00 0.00 0.00
P8 1.95 0.62 0.05 0.00 0.00 0.00 -0.08 0.18 0.19 0.00
C9 2.46 -0.73 -1.09 0.00 0.00 0.00 -0.02 0.07 -0.12 0.00
C10 1.74 1.98 -1.16 0.00 0.00 0.00 -1.37 2.93 1.79 0.00
H11 -1.50 1.41 -1.47 0.00 0.00 0.00 0.01 0.02 0.01 0.00
H12 -1.75 -0.08 -2.53 0.00 0.00 0.00 0.00 0.00 0.01 0.00
H13 -0.38 -1.41 -1.02 0.00 0.00 0.00 0.00 -0.02 0.00 0.00
H14 -0.31 1.15 0.65 0.00 0.00 0.00 0.02 0.01 -0.01 0.00
H15 0.96 -0.71 2.05 0.00 0.00 0.00 0.01 0.01 0.00 0.00
H16 -0.89 -1.52 3.10 0.00 0.00 0.00 0.00 -0.01 0.01 0.00
H17 -2.45 0.05 0.97 0.00 0.00 0.00 -0.01 0.00 -0.01 0.00
H18 -4.28 -1.70 2.21 0.00 0.00 0.00 0.01 0.01 0.00 0.00
H19 3.51 -0.57 -1.35 0.00 0.00 0.00 0.00 0.00 0.00 0.00
H20 1.87 -0.75 -2.00 0.00 0.00 0.00 0.01 -0.02 0.01 0.00
H21 2.39 -1.69 -0.58 0.00 0.00 0.00 -0.01 0.00 0.02 0.00
H22 2.72 2.24 -1.56 0.00 0.00 0.00 -0.07 0.26 0.11 0.00
H23 1.21 3.12 -0.51 -0.13 0.26 0.15 1.69 -3.63 -2.08 0.74
H24 1.09 1.69 -1.98 0.00 0.00 0.00 -0.16 0.23 0.09 0.00

Sum of the work: 0.74 eV. Energy above the relaxed shape: 1.00 eV

# CN(C)/C=C/C=N\CO

atom x y z dx dy dz Fx Fy Fz work
C1 1.17 1.36 -1.55 0.00 0.00 0.00 0.04 -0.03 -0.11 0.00
N2 0.57 1.87 -0.34 0.00 0.00 0.00 -0.06 -0.28 0.19 0.00
C3 1.20 3.04 0.25 0.00 0.00 0.00 -0.02 0.09 0.03 0.00
C4 -0.07 1.00 0.49 0.00 0.00 0.00 0.11 0.65 0.10 0.00
C5 -0.34 -0.31 0.24 0.00 0.00 0.00 -0.75 -1.51 0.44 0.00
C6 -1.12 -1.06 1.21 0.00 0.00 0.00 -1.43 -4.65 -0.02 0.00
N7 -1.57 -2.65 1.14 -0.10 -0.37 -0.01 0.96 12.58 5.47 2.40
C8 -1.08 -3.05 0.00 0.00 0.00 0.00 0.81 -3.75 -3.58 0.00
O9 -1.59 -4.36 0.12 0.00 0.00 0.00 0.30 -2.92 -2.30 0.00
H10 1.53 2.19 -2.14 0.00 0.00 0.00 0.00 0.00 0.00 0.00
H11 0.43 0.81 -2.13 0.00 0.00 0.00 0.00 0.01 0.00 0.00
H12 2.01 0.69 -1.34 0.00 0.00 0.00 -0.02 0.02 0.01 0.00
H13 2.22 2.83 0.59 0.00 0.00 0.00 -0.01 -0.02 -0.01 0.00
H14 1.24 3.84 -0.49 0.00 0.00 0.00 -0.01 0.00 0.00 0.00
H15 0.61 3.38 1.10 0.00 0.00 0.00 0.00 -0.01 -0.01 0.00
H16 -0.41 1.44 1.42 0.00 0.00 0.00 0.03 0.00 -0.02 0.00
H17 0.00 -0.79 -0.66 0.00 0.00 0.00 0.01 0.00 -0.02 0.00
H18 -1.43 -0.51 2.10 0.00 0.00 0.00 -0.12 -0.45 -0.04 0.00
H19 -1.47 -2.61 -0.92 0.00 0.00 0.00 -0.07 0.22 -0.07 0.00
H20 0.01 -3.10 -0.08 0.00 0.00 0.00 0.18 0.11 0.04 0.00
H21 -2.03 -4.37 0.97 0.00 0.00 0.00 0.04 -0.04 -0.10 0.00

Sum of the work: 2.40 eV. Energy above the relaxed shape: 3.16 eV